Computed conformers (gas phase, atoms numbered as in the SMILES, hydrogens last, from a machine-learned potential, ±0.1 kcal/mol)

**C=C(C)[P@H]COC(F)(F)F**

| conformer | shape | ΔE (kcal/mol) |
| --- | --- | --- |
| 1 | C1-C2-P4-C5 123°; C2-P4-C5-O6 -49°; P4-C5-O6-C7 171°; C5-O6-C7-F8 179° | 0.00 |
| 2 | C1-C2-P4-C5 -104°; C2-P4-C5-O6 -52°; P4-C5-O6-C7 -107°; C5-O6-C7-F8 177° | 0.80 |
| 3 | C1-C2-P4-C5 112°; C2-P4-C5-O6 88°; P4-C5-O6-C7 180°; C5-O6-C7-F8 60° | 1.32 |
| 4 | C1-C2-P4-C5 -113°; C2-P4-C5-O6 -169°; P4-C5-O6-C7 -176°; C5-O6-C7-F8 -179° | 1.61 |

**C[C@H]1CC[C@@H](OC(F)(F)F)C[C@H]1C(=O)Nc1ccccc1**

| conformer | shape | ΔE (kcal/mol) |
| --- | --- | --- |
| 1 | C4-C5-O6-C7 -105°; C5-O6-C7-F8 57°; C11-C12-C13-O14 20°; C12-C13-N15-C16 -175°; C13-N15-C16-C17 176°; C1 on C2 axial; O6 on C5 equatorial; C13 on C12 equatorial | 0.00 |
| 2 | C4-C5-O6-C7 -108°; C5-O6-C7-F8 58°; C11-C12-C13-O14 24°; C12-C13-N15-C16 -177°; C13-N15-C16-C17 -178°; C1 on C2 axial; O6 on C5 equatorial; C13 on C12 equatorial | 0.01 |
| 3 | C4-C5-O6-C7 -135°; C5-O6-C7-F8 -177°; C11-C12-C13-O14 -174°; C12-C13-N15-C16 179°; C13-N15-C16-C17 4°; C1 on C2 axial; O6 on C5 equatorial; C13 on C12 equatorial | 0.31 |
| 4 | C4-C5-O6-C7 -173°; C5-O6-C7-F8 43°; C11-C12-C13-O14 19°; C12-C13-N15-C16 -175°; C13-N15-C16-C17 172°; C1 on C2 axial; O6 on C5 equatorial; C13 on C12 equatorial | 0.96 |
| 5 | C4-C5-O6-C7 -168°; C5-O6-C7-F8 -77°; C11-C12-C13-O14 -174°; C12-C13-N15-C16 -179°; C13-N15-C16-C17 180°; C1 on C2 axial; O6 on C5 equatorial; C13 on C12 equatorial | 1.04 |

**COc1ccc(NC(=O)c2ncncn2)cc1F**

| conformer | shape | ΔE (kcal/mol) |
| --- | --- | --- |
| 1 | C1-O2-C3-C4 1°; C5-C6-N7-C8 0°; C6-N7-C8-O9 0°; N7-C8-C10-N11 0°; hydrogen bond N7-H···N11 2.11 Å | 0.00 |
| 2 | C1-O2-C3-C4 1°; C5-C6-N7-C8 179°; C6-N7-C8-O9 0°; N7-C8-C10-N11 180°; hydrogen bond N7-H···N15 2.11 Å | 0.12 |
| 3 | C1-O2-C3-C4 -136°; C5-C6-N7-C8 -176°; C6-N7-C8-O9 -1°; N7-C8-C10-N11 -178°; hydrogen bond N7-H···N15 2.12 Å | 1.45 |
| 4 | C1-O2-C3-C4 180°; C5-C6-N7-C8 -1°; C6-N7-C8-O9 0°; N7-C8-C10-N11 1°; hydrogen bond N7-H···N11 2.11 Å | 2.46 |

**O=[N+]([O-])[C@H]1CN1c1cccs1**

| conformer | shape | ΔE (kcal/mol) |
| --- | --- | --- |
| 1 | O1-N2-C4-C5 149°; C5-N6-C7-C8 41° | 0.00 |
| 2 | O1-N2-C4-C5 -15°; C5-N6-C7-C8 141° | 1.54 |